**Bonds broken and formed (computed, gas phase, 298.15 K, bond dissociation enthalpies in kcal/mol, ±0.5 kcal/mol)**

C=CN1CCC(C=O)CC1 + C → CN1CCC(C=O)CC1 + C=C
Broken: N-C in C=CN1CCC(C=O)CC1 97.3, C-H in C 104.7
Formed: N-C in CN1CCC(C=O)CC1 81.2, C-H in C=C 110.5
ΔH = 202.0 - 191.7 = 10.3 kcal/mol